Conformers of Sc1cncnc1C#C/C=N/[C@]12CCC[C@H]1[C@H]1CCN[C@@H]1OCC2 (calculated, isolated molecules, atoms numbered as in the SMILES, hydrogens last, machine-learned potential, ±0.4 kJ/mol):

conformer: shape | ΔE (kJ/mol)
- 1: H25-S1-C2-C3 179°; C10-N11-C12-C13 -27° | 0.0
- 2: H25-S1-C2-C3 180°; C10-N11-C12-C13 -85° | 4.8
- 3: H25-S1-C2-C3 179°; C10-N11-C12-C13 -29° | 6.1
- 4: H25-S1-C2-C3 -178°; C10-N11-C12-C13 -177° | 8.8
- 5: H25-S1-C2-C3 -179°; C10-N11-C12-C13 -41° | 12.1